# Proton affinities, calculated (isolated molecules, 298.15 K, machine-learned potential, ±2 kJ/mol)

## CCC1CCC(=O)C(C(N)=O)C1

ion formed                  atom  proton affinity (kJ/mol)
CCC1CCC(=O)C(C(N)=[OH+])C1  O     916
CCC1CCC(=[OH+])C(C(N)=O)C1  O     838

## CCC1CCC(=O)C(C)C1

ion formed             atom  proton affinity (kJ/mol)
CCC1CCC(=[OH+])C(C)C1  O     854

## CCC1CCC(=O)C(CC)C1

ion formed              atom  proton affinity (kJ/mol)
CCC1CCC(=[OH+])C(CC)C1  O     857

## CCC1CCC(=O)C(CO)C1

ion formed              atom  proton affinity (kJ/mol)
CCC1CCC(=[OH+])C(CO)C1  O     871

## CCC1CCC(=O)C(Cc2ccccc2)C1

ion formed                     atom  proton affinity (kJ/mol)
CCC1CCC(=[OH+])C(Cc2ccccc2)C1  O     869

## CCC1CCC(=O)C(N(C)C)C1

ion formed                 atom  proton affinity (kJ/mol)
CCC1CCC(=O)C([NH+](C)C)C1  N     981
CCC1CCC(=[OH+])C(N(C)C)C1  O     852

## CCC1CCC(=O)C(NC(C)=O)C1

ion formed                   atom  proton affinity (kJ/mol)
CCC1CCC(=O)C(NC(C)=[OH+])C1  O     913